Computed reaction thermochemistry (gas phase, 298.15 K, ±4 kJ/mol):

| reaction | type | heat of reaction (kJ/mol) |
| --- | --- | --- |
| O=C(O)c1cc2c(nn1)CCSC2 + O[N+](=O)[O-] → O=C(O)c1nnc2c(c1[N+](=O)[O-])CSCC2 + O | nitration of the aromatic ring with nitric acid | -78 |
| O=C(O)c1cc[nH]c1 + O[N+](=O)[O-] → O=C(O)c1c[nH]cc1[N+](=O)[O-] + O | nitration of the aromatic ring with nitric acid | -109 |
| O=C(O)c1ccc2c(c1)CCC2 + CN → CNC(=O)c1ccc2c(c1)CCC2 + O | condensation of the acid with methylamine | -22 |
| O=C(O)c1cccc(C(=O)C2CCc3ccccc32)c1 + ClCl → O=C(O)c1cccc(C(=O)C2c3ccccc3CC2Cl)c1 + Cl | chlorination of a saturated carbon | -128 |
| O=C(O)c1ccccc1CC#COc1nnc[nH]1 + CN → CNC(=O)c1ccccc1CC#COc1nnc[nH]1 + O | condensation of the acid with methylamine | -31 |
| O=C(O)c1ccnnc1Sc1cc(Cl)ccc1Cl + CO → COC(=O)c1ccnnc1Sc1cc(Cl)ccc1Cl + O | esterification with methanol | -23 |
| O=C(O)c1ccoc1S(=O)(=O)NC1CNC1F + ClCl → O=C(O)c1cc(Cl)oc1S(=O)(=O)NC1CNC1F + Cl | chlorination of the aromatic ring | -106 |
| O=C(O)c1ccsn1 + CN → CNC(=O)c1ccsn1 + O | condensation of the acid with methylamine | -44 |
| O=C(O)c1cnc(Cl)[nH]1 + C → Cc1cnc(Cl)[nH]1 + O=CO | exchange of groups with methane | 43 |
| O=C(O)c1cnc(S(=O)(=O)c2c[nH]cn2)cn1 + C → Cc1cnc(S(=O)(=O)c2c[nH]cn2)cn1 + O=CO | exchange of groups with methane | 23 |
| O=C(O)c1cncc(NS(=O)(=O)C2CCCCC2)n1 + C → Cc1cncc(NS(=O)(=O)C2CCCCC2)n1 + O=CO | exchange of groups with methane | 18 |
| O=C(O)c1cncc(OC(S)CCO)c1F + C → CC(S)Oc1cncc(C(=O)O)c1F + CCO | exchange of groups with methane | 15 |